## Calculated isomers (gas phase, 298.15 K)

### C11H18BClF3NO5S2 (±0.3 kcal/mol)

| isomer | ΔH relative to the lowest isomer listed (kcal/mol) |
| --- | --- |
| NS(=O)(=O)[C@@H]1CCC[C@@H](Cl)S[C@]1(C(F)F)[C@](O)(B(O)O)[C@@H]1C[C@H]1F | 0.0 |
| NS(=O)(=O)[C@@H]1CCC[C@@H](Cl)S[C@]1(C(F)F)[C@@](O)(B(O)O)[C@@H]1C[C@@H]1F | 2.0 |
| NS(=O)(=O)[C@@H]1CCC[C@@H](Cl)S[C@]1(C(F)F)[C@@](O)(B(O)O)[C@H]1C[C@@H]1F | 2.7 |
| NS(=O)(=O)[C@@H]1CCC[C@@H](Cl)S[C@@]1(C(F)F)[C@@](O)(B(O)O)[C@@H]1C[C@H]1F | 3.9 |

### C7H9ClN2O2 (±0.5 kcal/mol)

| isomer | ΔH relative to the lowest isomer listed (kcal/mol) |
| --- | --- |
| CN[C@@H](Cl)n1ccc(C(=O)O)c1 | 0.0 |
| COc1cc(CCO)nc(Cl)n1 | 7.7 |
| COc1cc(NO)cc(Cl)c1N | 47.3 |
| C=Cc1oc(Cl)c(CO)c1NN | 59.6 |

### C15H18 (±0.2 kcal/mol)

| isomer | ΔH relative to the lowest isomer listed (kcal/mol) |
| --- | --- |
| C#C[C@H]1CC[C@H](c2ccc(C)cc2)CC1 | 0.0 |
| C#C[C@H]1CC[C@@H](c2ccc(C)cc2)CC1 | 0.0 |

### C12H18O (±0.2 kcal/mol)

| isomer | ΔH relative to the lowest isomer listed (kcal/mol) |
| --- | --- |
| C#CC[C@@H](C=C)C[C@H](C=C)COC | 0.0 |
| C#CC[C@@H](C=C)C[C@@H](C=C)COC | 0.2 |

### C6H11F2NSi (±0.5 kcal/mol)

| isomer | ΔH relative to the lowest isomer listed (kcal/mol) |
| --- | --- |
| C=C[C@@H](N/C=C/[SiH3])C(F)F | 0.0 |
| C=C[C@@H]([SiH3])N/C=C/C(F)F | 3.9 |

### C7H13NO (±0.19 kcal/mol)

| isomer | ΔH relative to the lowest isomer listed (kcal/mol) |
| --- | --- |
| C1CC[C@@H]2NC[C@@H]2OC1 | 0.0 |
| C1CC[C@@H]2NC[C@H]2OC1 | 3.5 |